Computed electron affinities of radicals (gas phase, 298.15 K, ±2 kJ/mol)

radical: anion; electron affinity (kJ/mol)
- N#C[CH]C=CCl: N#C[CH-]C=CCl; 200.1
- CSC1C[C](S)C(=O)O1: CSC1C[C-](S)C(=O)O1; 188.9
- CSC1CC([S])C(=O)O1: CSC1CC([S-])C(=O)O1; 267.8